# Calculated bonds broken and formed (gas phase, 298.15 K, bond dissociation enthalpies in kcal/mol, ±0.5 kcal/mol)

CC(Br)CCC(C)(C)C + hydrogen chloride (Cl) -> CC(C)(C)CCCl + bromoethane (CCBr)
Broken: C-C in CC(Br)CCC(C)(C)C 88.6, Cl-H in hydrogen chloride (Cl) 103.0
Formed: C-Cl in CC(C)(C)CCCl 84.2, C-H in bromoethane (CCBr) 98.6
ΔH = 191.6 - 182.8 = 8.8 kcal/mol